**Conformers, calculated (isolated molecules, atoms numbered as in the SMILES, hydrogens last, machine-learned potential, ±0.1 kcal/mol)**

**CO[C@H]([C@H]1CC[C@@H]2SCN[C@H]2C[C@@H]1S(N)(=O)=O)[C@H](O)C=O**

conformer: shape | relative energy (kcal/mol)
1: C1-O2-C3-C4 -85°; O2-C3-C4-C5 -178°; C12-C13-S14-N15 44°; C13-S14-N15-H39 -104°; O2-C3-C18-O19 76°; hydrogen bond O19-H···O21 2.02 Å | 0.00
2: C1-O2-C3-C4 -88°; O2-C3-C4-C5 176°; C12-C13-S14-N15 161°; C13-S14-N15-H39 145°; O2-C3-C18-O19 72°; hydrogen bond O19-H···O21 2.02 Å | 1.31
3: C1-O2-C3-C4 -142°; O2-C3-C4-C5 -48°; C12-C13-S14-N15 64°; C13-S14-N15-H39 117°; O2-C3-C18-O19 -179°; hydrogen bond O19-H···O21 2.04 Å | 3.29
4: C1-O2-C3-C4 -171°; O2-C3-C4-C5 -71°; C12-C13-S14-N15 60°; C13-S14-N15-H39 -115°; O2-C3-C18-O19 43°; hydrogen bond O19-H···O21 2.05 Å | 3.89
5: C1-O2-C3-C4 -135°; O2-C3-C4-C5 -69°; C12-C13-S14-N15 -60°; C13-S14-N15-H39 110°; O2-C3-C18-O19 -64° | 4.24

**CO[C@H]([C@H]1CC[C@@H]2SCN[C@@H]2C[C@@H]1S(N)(=O)=O)[C@H](O)C=O**

1: C1-O2-C3-C4 -132°; O2-C3-C4-C5 -76°; C12-C13-S14-N15 -62°; C13-S14-N15-H39 -117°; O2-C3-C18-O19 177°; hydrogen bond O19-H···O21 2.06 Å | 0.00
2: C1-O2-C3-C4 -156°; O2-C3-C4-C5 -65°; C12-C13-S14-N15 53°; C13-S14-N15-H39 123°; O2-C3-C18-O19 172°; hydrogen bond O19-H···O21 2.06 Å | 0.16
3: C1-O2-C3-C4 -111°; O2-C3-C4-C5 -25°; C12-C13-S14-N15 -55°; C13-S14-N15-H39 -124°; O2-C3-C18-O19 70°; hydrogen bond O19-H···O21 2.05 Å | 1.47
4: C1-O2-C3-C4 -149°; O2-C3-C4-C5 -15°; C12-C13-S14-N15 -72°; C13-S14-N15-H39 139°; O2-C3-C18-O19 -173°; hydrogen bond N15-H···O19 2.24 Å; hydrogen bond O19-H···O17 1.94 Å | 1.82
5: C1-O2-C3-C4 -160°; O2-C3-C4-C5 -68°; C12-C13-S14-N15 156°; C13-S14-N15-H39 -111°; O2-C3-C18-O19 -74°; hydrogen bond O19-H···O21 1.98 Å | 3.07

**CO[C@](C)(C#N)c1nnn(C(=O)Oc2nnccc2Cl)n1**

1: C1-O2-C3-C4 -179°; O2-C3-C7-N8 -56°; N9-N10-C11-O12 -19°; N10-C11-O13-C14 -44°; C11-O13-C14-N15 -38° | 0.00
2: C1-O2-C3-C4 180°; O2-C3-C7-N8 -57°; N9-N10-C11-O12 6°; N10-C11-O13-C14 -179°; C11-O13-C14-N15 -101° | 0.66
3: C1-O2-C3-C4 170°; O2-C3-C7-N8 177°; N9-N10-C11-O12 -175°; N10-C11-O13-C14 -177°; C11-O13-C14-N15 -103° | 1.17
4: C1-O2-C3-C4 173°; O2-C3-C7-N8 167°; N9-N10-C11-O12 3°; N10-C11-O13-C14 -179°; C11-O13-C14-N15 -103° | 1.38

**COC(C)(C)[C@]1(C(C)C)C[C@H](N(N)C(F)F)NC[C@H]1SC**

1: C1-O2-C3-C4 -38°; O2-C3-C6-C7 -32°; C3-C6-C7-C8 -60°; C10-C11-N12-N13 55°; C11-N12-N13-H41 -154°; C3 on C6 equatorial; C7 on C6 axial; N12 on C11 equatorial; S20 on C19 equatorial | 0.00
2: C1-O2-C3-C4 -38°; O2-C3-C6-C7 80°; C3-C6-C7-C8 -54°; C10-C11-N12-N13 -178°; C11-N12-N13-H41 30°; C3 on C6 equatorial; C7 on C6 axial; N12 on C11 equatorial; S20 on C19 equatorial; hydrogen bond N13-H···N17 2.25 Å | 1.92
3: C1-O2-C3-C4 -38°; O2-C3-C6-C7 -31°; C3-C6-C7-C8 -60°; C10-C11-N12-N13 -180°; C11-N12-N13-H41 31°; C3 on C6 equatorial; C7 on C6 axial; N12 on C11 equatorial; S20 on C19 equatorial; hydrogen bond N13-H···N17 2.28 Å | 2.37
4: C1-O2-C3-C4 49°; O2-C3-C6-C7 -148°; C3-C6-C7-C8 -67°; C10-C11-N12-N13 -177°; C11-N12-N13-H41 30°; C3 on C6 equatorial; C7 on C6 axial; N12 on C11 equatorial; S20 on C19 equatorial; hydrogen bond N13-H···N17 2.25 Å | 2.78
5: C1-O2-C3-C4 53°; O2-C3-C6-C7 -154°; C3-C6-C7-C8 -57°; C10-C11-N12-N13 -61°; C11-N12-N13-H41 -138° | 3.79

**COC(C)(C)[C@]1(C(C)C)C[C@H](N(N)C(F)F)NC[C@@H]1SC**

1: C1-O2-C3-C4 36°; O2-C3-C6-C7 161°; C3-C6-C7-C8 56°; C10-C11-N12-N13 -72°; C11-N12-N13-H41 -30°; C3 on C6 equatorial; C7 on C6 axial; N12 on C11 equatorial; S20 on C19 axial; hydrogen bond N13-H···N17 2.25 Å | 0.00
2: C1-O2-C3-C4 48°; O2-C3-C6-C7 -78°; C3-C6-C7-C8 56°; C10-C11-N12-N13 -62°; C11-N12-N13-H41 160°; C3 on C6 equatorial; C7 on C6 axial; N12 on C11 equatorial; S20 on C19 axial | 3.99
3: C1-O2-C3-C4 -71°; O2-C3-C6-C7 -162°; C3-C6-C7-C8 74°; C10-C11-N12-N13 176°; C11-N12-N13-H41 90° | 5.12
4: C1-O2-C3-C4 -69°; O2-C3-C6-C7 -162°; C3-C6-C7-C8 -54°; C10-C11-N12-N13 177°; C11-N12-N13-H41 -82° | 7.57
5: C1-O2-C3-C4 -45°; O2-C3-C6-C7 74°; C3-C6-C7-C8 81°; C10-C11-N12-N13 -57°; C11-N12-N13-H41 -154°; hydrogen bond N13-H···N17 2.21 Å | 8.00

**COC(C)(C)[C@]1(C(C)C)C[C@@H](N(N)C(F)F)NC[C@@H]1SC**

1: C1-O2-C3-C4 69°; O2-C3-C6-C7 89°; C3-C6-C7-C8 167°; C10-C11-N12-N13 -179°; C11-N12-N13-H41 83°; C3 on C6 axial; C7 on C6 equatorial; N12 on C11 equatorial; S20 on C19 equatorial; hydrogen bond N13-H···N17 2.27 Å | 0.00
2: C1-O2-C3-C4 48°; O2-C3-C6-C7 -158°; C3-C6-C7-C8 -57°; C10-C11-N12-N13 -59°; C11-N12-N13-H41 -91°; C3 on C6 axial; C7 on C6 equatorial; N12 on C11 equatorial; S20 on C19 equatorial | 1.56
3: C1-O2-C3-C4 -71°; O2-C3-C6-C7 161°; C3-C6-C7-C8 171°; C10-C11-N12-N13 -145°; C11-N12-N13-H41 -102°; C3 on C6 axial; C7 on C6 equatorial; N12 on C11 equatorial; S20 on C19 equatorial | 2.39
4: C1-O2-C3-C4 -72°; O2-C3-C6-C7 169°; C3-C6-C7-C8 -85°; C10-C11-N12-N13 -179°; C11-N12-N13-H41 69°; C3 on C6 axial; C7 on C6 equatorial; N12 on C11 equatorial; S20 on C19 equatorial | 6.87
5: C1-O2-C3-C4 -44°; O2-C3-C6-C7 87°; C3-C6-C7-C8 -67°; C10-C11-N12-N13 -34°; C11-N12-N13-H41 87°; C3 on C6 axial; C7 on C6 equatorial; N12 on C11 equatorial; S20 on C19 equatorial | 8.11